# Proton affinities, calculated (isolated molecules, 298.15 K, machine-learned potential, ±2 kJ/mol)

## C=Cc1cccnn1

{"ion_formed": "C=Cc1cccn[nH+]1", "atom": "N", "proton_affinity_kj_per_mol": 934.4}
{"ion_formed": "C=Cc1ccc[nH+]n1", "atom": "N", "proton_affinity_kj_per_mol": 929.3}

## CSC1CCC(SC)C1

{"ion_formed": "CSC1CCC([SH+]C)C1", "atom": "S", "proton_affinity_kj_per_mol": 862.1}

## COCC1C(=O)NC(=O)C1C(=O)OC

{"ion_formed": "COCC1C(=O)NC(=[OH+])C1C(=O)OC", "atom": "O", "proton_affinity_kj_per_mol": 875.8}
{"ion_formed": "COCC1C(=O)NC(=O)C1C(=[OH+])OC", "atom": "O", "proton_affinity_kj_per_mol": 870.9}
{"ion_formed": "COCC1C(=[OH+])NC(=O)C1C(=O)OC", "atom": "O", "proton_affinity_kj_per_mol": 865.1}

## FC1CCCNCC1

{"ion_formed": "FC1CCC[NH2+]CC1", "atom": "N", "proton_affinity_kj_per_mol": 953.1}

## CC(Oc1ncnc(N)n1)S(N)(=O)=O

{"ion_formed": "CC(Oc1nc(N)nc[nH+]1)S(N)(=O)=O", "atom": "N", "proton_affinity_kj_per_mol": 935.1}
{"ion_formed": "CC(Oc1nc[nH+]c(N)n1)S(N)(=O)=O", "atom": "N", "proton_affinity_kj_per_mol": 908.2}
{"ion_formed": "CC(Oc1ncnc(N)[nH+]1)S(N)(=O)=O", "atom": "N", "proton_affinity_kj_per_mol": 907.2}
{"ion_formed": "CC(Oc1ncnc([NH3+])n1)S(N)(=O)=O", "atom": "N", "proton_affinity_kj_per_mol": 823.5}
{"ion_formed": "CC([OH+]c1ncnc(N)n1)S(N)(=O)=O", "atom": "O", "proton_affinity_kj_per_mol": 779.7}

## CC(=O)OCC(=O)NCc1ccc(F)cc1

{"ion_formed": "CC(=O)OCC(=[OH+])NCc1ccc(F)cc1", "atom": "O", "proton_affinity_kj_per_mol": 909.2}

## C=CCCN(C=O)CNC(C)=O

{"ion_formed": "C=CCCN(C=[OH+])CNC(C)=O", "atom": "O", "proton_affinity_kj_per_mol": 931.8}
{"ion_formed": "C=CCCN(C=O)CNC(C)=[OH+]", "atom": "O", "proton_affinity_kj_per_mol": 931.6}

## CN(C)C(CCCl)C(=O)O

{"ion_formed": "C[NH+](C)C(CCCl)C(=O)O", "atom": "N", "proton_affinity_kj_per_mol": 951.5}

## C=CC([SiH3])SC=Cc1ccc(F)cc1

{"ion_formed": "C=CC([SiH3])[SH+]C=Cc1ccc(F)cc1", "atom": "S", "proton_affinity_kj_per_mol": 855.6}

## CC(O)C(O)c1ccco1

{"ion_formed": "CC([OH2+])C(O)c1ccco1", "atom": "O", "proton_affinity_kj_per_mol": 845.5}
{"ion_formed": "CC(O)C([OH2+])c1ccco1", "atom": "O", "proton_affinity_kj_per_mol": 835.1}

## CN(C)c1ccc(CO)o1

{"ion_formed": "C[NH+](C)c1ccc(CO)o1", "atom": "N", "proton_affinity_kj_per_mol": 912.1}